Calculated isomers of C5H8BrNO2 (isolated molecules, 298.15 K, from a machine-learned potential, ±0.8 kJ/mol)

isomer: enthalpy above the lowest of these (kJ/mol)
- CN(/C=C/Br)CC(=O)O: 0.0
- CN(/C=C\Br)CC(=O)O: 6.4